# Isomers (computed, gas phase, 298.15 K)

## C5H5ClN2O4 (±2 kJ/mol)

isomer,relative enthalpy (kJ/mol)
O=C1NC(=O)[C@@H]([N+](=O)[O-])[C@@H]1CCl,0
COC(=O)[C@@H](O)c1onnc1Cl,27

## C16H29NO2 (±1.2 kJ/mol)

isomer,relative enthalpy (kJ/mol)
CCOC[C@H]1CC[C@@H](/C=C/[C@@H]2C[C@H](N)CCO2)CC1,0
CCOC[C@H]1CC[C@@H](/C=C/[C@@H]2C[C@@H](N)CCO2)CC1,4
CCOC[C@H]1CC[C@H](/C=C/[C@@H]2C[C@@H](N)CCO2)CC1,20
CCOC[C@H]1CC[C@@H](/C=C\[C@@H]2C[C@H](N)CCO2)CC1,33

## C13H17N5O2S (±1.3 kJ/mol)

isomer,relative enthalpy (kJ/mol)
CN(C)c1ccc(N[C@@H]2CC[C@@H]([N+](=O)[O-])C2)c2nnsc12,0
CN(C)c1ccc(N[C@@H]2CC[C@H]([N+](=O)[O-])C2)c2nnsc12,4

## C6H11NO3S (±0.9 kJ/mol)

isomer,relative enthalpy (kJ/mol)
N[C@@]1(O)CC[C@@H](C(=O)O)[C@@H]1S,0
N[C@@]1(O)CC[C@H](C(=O)O)[C@H]1S,3
N[C@@]1(O)CC[C@H](C(=O)O)[C@@H]1S,3
N[C@@]1(O)CC[C@@H](C(=O)O)[C@H]1S,6

## C9H12N2O3 (±1 kJ/mol)

isomer,relative enthalpy (kJ/mol)
CN(C)CC(=O)O/N=C\c1ccco1,0
CN(C)CC(=O)O/N=C/c1ccco1,6

## C8H15ClSSi (±2 kJ/mol)

isomer,relative enthalpy (kJ/mol)
C=C[C@@H](S/C=C\Cl)[Si](C)(C)C,0
C=C[C@@H](Cl)S/C=C/[Si](C)(C)C,7

## C6H10ClNOS (±1.9 kJ/mol)

isomer,relative enthalpy (kJ/mol)
CC(=O)N[C@@H]1C[C@H](Cl)CS1,0
CSN1CC[C@@H](Cl)CC1=O,53
Cl[C@@H]1C[C@H]2NCO[C@H]2CS1,106

## C11H9NO2 (±1 kJ/mol)

isomer,relative enthalpy (kJ/mol)
N#Cc1ccc([C@@H](C=O)/C=C\O)cc1,0
N#Cc1ccc([C@@H](C=O)/C=C/O)cc1,12